Geometry (computed, gas phase, Å, at the energy minimum)

**C#CC[C@H]1C[C@@H]1/C=C/NC(C)=O, C10H13NO**

Rotational constants (GHz): 3.444, 0.292, 0.288

25
C#CC[C@H]1C[C@@H]1/C=C/NC(C)=O C10H13NO
C -3.011 1.184 -3.786
C -2.756 1.681 -2.718
C -2.435 2.259 -1.414
C -1.656 1.327 -0.508
C -1.906 -0.153 -0.507
C -0.614 0.385 -1.057
C 0.667 0.205 -0.340
C 0.884 -0.736 0.581
N 2.088 -0.879 1.271
C 2.277 -1.835 2.234
C 3.639 -1.840 2.879
O 1.406 -2.622 2.549
H -3.244 0.760 -4.731
H -1.864 3.177 -1.570
H -3.366 2.547 -0.922
H -1.417 1.760 0.454
H -1.890 -0.661 0.445
H -2.617 -0.535 -1.224
H -0.545 0.381 -2.138
H 1.466 0.899 -0.587
H 0.143 -1.468 0.866
H 2.845 -0.255 1.057
H 4.308 -1.081 2.479
H 3.514 -1.680 3.948
H 4.084 -2.822 2.740

**C#CC[C@H]1C[C@@H]1/C=C\NC(C)=O, C10H13NO**

Rotational constants (GHz): 1.243, 0.671, 0.460

25
C#CC[C@H]1C[C@@H]1/C=C\NC(C)=O C10H13NO
C -0.901 2.643 -0.201
C -0.493 2.122 0.807
C -0.009 1.448 2.014
C 0.503 0.058 1.718
C 0.385 -1.002 2.772
C -0.489 -1.063 1.544
C -0.248 -2.128 0.539
C -0.012 -1.909 -0.760
N 0.021 -0.654 -1.356
C 0.335 -0.490 -2.683
C 0.262 0.934 -3.173
O 0.627 -1.422 -3.405
H -1.268 3.123 -1.074
H -0.829 1.386 2.732
H 0.772 2.053 2.476
H 1.380 0.013 1.087
H -0.077 -0.728 3.710
H 1.181 -1.727 2.845
H -1.525 -0.783 1.706
H -0.270 -3.157 0.872
H 0.178 -2.713 -1.454
H -0.218 0.161 -0.812
H 0.642 1.634 -2.431
H 0.832 1.015 -4.092
H -0.777 1.187 -3.382

**C#CC[C@H]1C[C@@H]1/C=C/O, C8H10O**

Rotational constants (GHz): 4.937, 0.672, 0.655

19
C#CC[C@H]1C[C@@H]1/C=C/O C8H10O
C 2.522 -0.908 2.334
C 1.322 -0.865 2.230
C -0.130 -0.800 2.082
C -0.587 -0.032 0.858
C 0.161 1.171 0.362
C 0.169 -0.103 -0.441
C -0.565 -0.216 -1.721
C -0.823 0.819 -2.520
O -1.504 0.771 -3.700
H 3.578 -0.951 2.439
H -0.550 -0.339 2.978
H -0.522 -1.818 2.038
H -1.663 0.018 0.757
H 1.077 1.433 0.870
H -0.422 2.003 -0.001
H 1.096 -0.663 -0.383
H -0.902 -1.205 -2.017
H -0.501 1.825 -2.294
H -1.757 -0.140 -3.871

**C#CC[C@H]1C[C@@H]1/C=C\O, C8H10O**

Rotational constants (GHz): 1.992, 1.508, 0.912

19
C#CC[C@H]1C[C@@H]1/C=C\O C8H10O
C -0.917 -2.244 -1.861
C -1.385 -1.411 -1.124
C -1.857 -0.361 -0.221
C -0.758 0.639 0.050
C -0.690 1.341 1.372
C 0.324 0.277 1.038
C 1.732 0.656 0.766
C 2.402 0.261 -0.321
O 1.930 -0.527 -1.317
H -0.523 -2.983 -2.514
H -2.179 -0.814 0.719
H -2.730 0.131 -0.653
H -0.431 1.205 -0.813
H -1.446 1.103 2.106
H -0.348 2.365 1.378
H 0.170 -0.671 1.544
H 2.260 1.272 1.480
H 3.425 0.556 -0.502
H 1.021 -0.795 -1.127

**C#CC[C@H]1C[C@H]1/C=C\S(C)(=O)=O, C9H12O2S**

Rotational constants (GHz): 1.310, 0.545, 0.444

24
C#CC[C@H]1C[C@H]1/C=C\S(C)(=O)=O C9H12O2S
C -2.352 1.513 -1.289
C -1.988 0.372 -1.425
C -1.544 -1.017 -1.556
C -1.054 -1.582 -0.242
C -0.004 -2.639 -0.215
C 0.331 -1.251 0.286
C 1.232 -0.413 -0.517
C 1.906 0.670 -0.115
S 1.812 1.368 1.496
C 0.226 2.146 1.504
O 1.785 0.327 2.484
O 2.813 2.391 1.560
H -2.683 2.516 -1.184
H -2.371 -1.624 -1.925
H -0.759 -1.072 -2.311
H -1.815 -1.636 0.524
H -0.075 -3.429 0.516
H 0.431 -2.929 -1.162
H 0.411 -1.129 1.354
H 1.368 -0.703 -1.554
H 2.550 1.228 -0.779
H 0.110 2.579 2.495
H -0.539 1.397 1.314
H 0.210 2.918 0.741

**C#CC[C@H]1C[C@@H]1/C=C/S(C)(=O)=O, C9H12O2S**

Rotational constants (GHz): 2.457, 0.301, 0.299

24
C#CC[C@H]1C[C@@H]1/C=C/S(C)(=O)=O C9H12O2S
C -3.675 -2.775 0.221
C -3.153 -1.968 0.948
C -2.498 -0.989 1.812
C -1.096 -0.626 1.365
C -0.193 -1.626 0.720
C -0.756 -0.502 -0.107
C 0.061 0.642 -0.543
C 1.357 0.818 -0.280
S 2.147 2.315 -0.725
C 3.285 1.824 -1.984
O 1.179 3.187 -1.325
O 2.915 2.752 0.404
H -4.149 -3.487 -0.409
H -2.456 -1.388 2.827
H -3.110 -0.086 1.852
H -0.612 0.106 1.997
H -0.599 -2.608 0.523
H 0.855 -1.603 0.978
H -1.562 -0.772 -0.777
H -0.446 1.432 -1.086
H 1.980 0.117 0.259
H 2.729 1.447 -2.837
H 3.841 2.720 -2.251
H 3.957 1.071 -1.582